# Electron affinities of radicals, calculated (gas phase, 298.15 K, ±2 kJ/mol)

radical: anion | electron affinity (kJ/mol)
CN(C)C1=CC(=O)[N]C=C1: CN(C)c1cc[n-]c(=O)c1 | 252
CC(C)(C)c1cccc(F)c1C([O])=O: CC(C)(C)c1cccc(F)c1C(=O)[O-] | 367